Conformers (calculated, gas phase, atoms numbered as in the SMILES, hydrogens last, ±0.1 kcal/mol):

C#CC[C@H]1C(=O)OC[C@@H]1F:

conformer: shape, energy above the lowest (kcal/mol)
1: C2-C3-C4-C5 -64°, 0.00
2: C2-C3-C4-C5 -179°, 0.37
3: C2-C3-C4-C5 -65°, 0.43
4: C2-C3-C4-C5 178°, 1.45
5: C2-C3-C4-C5 77°, 2.92

17
C#CC[C@H]1C(=O)OC[C@@H]1F conformer 1, 0.00 kcal/mol
C -1.4810 -1.0562 2.0002
C -1.5414 -0.5597 0.9040
C -1.5681 0.0495 -0.4250
C -0.1819 0.4954 -0.9029
C 0.3669 1.5952 -0.0052
O -0.0803 2.6938 0.1380
O 1.4686 1.1575 0.6454
C 1.7019 -0.2313 0.3788
C 0.8908 -0.5768 -0.8591
F 1.6987 -0.4548 -1.9829
H -1.4491 -1.4862 2.9709
H -1.9815 -0.6602 -1.1417
H -2.2197 0.9231 -0.4094
H -0.2678 0.8878 -1.9142
H 2.7641 -0.3731 0.2047
H 1.3730 -0.8095 1.2396
H 0.5067 -1.5945 -0.8411

17
C#CC[C@H]1C(=O)OC[C@@H]1F conformer 2, 0.37 kcal/mol
C 1.5454 1.4390 -2.4704
C 0.8835 0.5717 -1.9593
C 0.0735 -0.4481 -1.2996
C -0.7275 0.1329 -0.1247
C -1.5285 -0.9868 0.5202
O -2.5054 -1.5238 0.0928
O -0.9375 -1.3557 1.6849
C 0.2505 -0.5862 1.9123
C 0.1428 0.6291 1.0097
F -0.5309 1.6340 1.6892
H 2.1270 2.1961 -2.9349
H -0.6273 -0.8891 -2.0076
H 0.7204 -1.2567 -0.9511
H -1.3928 0.9157 -0.4793
H 1.1192 -1.1954 1.6627
H 0.2832 -0.3047 2.9602
H 1.1043 1.0279 0.6947

17
C#CC[C@H]1C(=O)OC[C@@H]1F conformer 3, 0.43 kcal/mol
C 2.5751 -1.4071 -0.2613
C 2.0427 -0.3269 -0.2964
C 1.3455 0.9573 -0.3194
C -0.1615 0.7930 -0.1499
C -0.8030 0.0555 -1.3147
O -0.5069 0.1220 -2.4680
O -1.8164 -0.7235 -0.8592
C -1.9690 -0.5677 0.5579
C -0.6424 0.0013 1.0452
F -0.8359 0.7949 2.1596
H 3.0597 -2.3516 -0.2469
H 1.5345 1.4549 -1.2703
H 1.7308 1.5967 0.4747
H -0.6320 1.7795 -0.1079
H -2.7707 0.1415 0.7647
H -2.2150 -1.5376 0.9769
H 0.0645 -0.7822 1.3149

17
C#CC[C@H]1C(=O)OC[C@@H]1F conformer 4, 1.45 kcal/mol
C -0.6519 -2.3876 2.2382
C -0.9369 -1.7168 1.2793
C -1.2533 -0.8888 0.1193
C -0.0133 -0.2326 -0.4765
C -0.3643 0.5881 -1.7067
O -1.1773 0.3314 -2.5418
O 0.3844 1.7182 -1.7384
C 1.2866 1.7524 -0.6252
C 0.7205 0.7681 0.3928
F 1.7463 0.2005 1.1164
H -0.4031 -2.9794 3.0835
H -1.9672 -0.1146 0.4072
H -1.7363 -1.4866 -0.6529
H 0.7045 -0.9966 -0.7873
H 2.2740 1.4177 -0.9423
H 1.3397 2.7754 -0.2681
H 0.0478 1.2514 1.1023

C#CC[C@H]1C(=O)OC[C@H]1P(C)C:

1: C2-C3-C4-C5 174°; C8-C9-P10-C11 -62°, 0.00
2: C2-C3-C4-C5 -55°; C8-C9-P10-C11 -67°, 0.68
3: C2-C3-C4-C5 -49°; C8-C9-P10-C11 -69°, 1.69
4: C2-C3-C4-C5 172°; C8-C9-P10-C11 74°, 1.95
5: C2-C3-C4-C5 77°; C8-C9-P10-C11 -61°, 2.14